# Electron affinities of radicals, computed (gas phase, 298.15 K, from a machine-learned potential, ±0.018 eV)

| radical | anion | electron affinity (eV) |
| --- | --- | --- |
| [CH2]C(=O)[N+](=O)[O-] | [CH2-]C(=O)[N+](=O)[O-] | 3.022 |